Proton affinities, calculated (gas phase, 298.15 K, ±0.6 kcal/mol)

C=COC(C=Cc1ccc(F)cc1)C(C)=O

ion formed                       atom  proton affinity (kcal/mol)
C=COC(C=Cc1ccc(F)cc1)C(C)=[OH+]  O     202.6
C=C[OH+]C(C=Cc1ccc(F)cc1)C(C)=O  O     198.6

C=COC(C=Cc1ccc(OC)cc1)CCl

ion formed                     atom  proton affinity (kcal/mol)
C=COC(C=Cc1ccc([OH+]C)cc1)CCl  O     188.5